**Calculated bonds broken and formed (gas phase, 298.15 K, bond dissociation enthalpies in kJ/mol, ±2 kJ/mol)**

CSC(C)CC[N+](=O)[O-] + [H][H] (hydrogen) -> CC[N+](=O)[O-] + CCSC: ΔH -31.7 kJ/mol
  broken: C-C in CSC(C)CC[N+](=O)[O-] 350.8, H-H in [H][H] (hydrogen) 435.4
  formed: C-H in CC[N+](=O)[O-] 430.7, C-H in CCSC 387.2